# Calculated bond strengths of CC(=O)OCCBr (gas phase, 298.15 K, machine-learned potential, ±1.8 kJ/mol)

| bond | radicals formed | bond dissociation enthalpy (kJ/mol) |
| --- | --- | --- |
| C-C | [CH3] + O=[C]OCCBr | 397.3 |
| C-O | C[C]=O + [O]CCBr | 416.7 |
| C-O | CC([O])=O + [CH2]CBr | 359.7 |
| C-C | [CH2]OC(C)=O + [CH2]Br | 371.6 |
| C-Br | [CH2]COC(C)=O + [Br] | 297.5 |
| C-H | [CH2]C(=O)OCCBr + [H] | 412.3 |
| C-H | CC(=O)O[CH]CBr + [H] | 395.4 |
| C-H | CC(=O)OC[CH]Br + [H] | 413.9 |